## Computed geometry (gas phase, Å, at the energy minimum)

### CC(=O)COC(=O)/C=C/CCO, C8H12O4

Rotational constants (GHz): 2.902, 0.330, 0.320

24
CC(=O)COC(=O)/C=C/CCO C8H12O4
C 3.8185 2.2592 1.4530
C 2.4357 1.6746 1.5329
O 2.1429 0.7563 2.2569
C 1.4053 2.3309 0.6259
O 0.1848 1.6167 0.6133
C 0.2548 0.4324 -0.0338
O 1.2304 0.0727 -0.6436
C -1.0100 -0.3148 0.1048
C -1.1186 -1.5506 -0.3885
C -2.3562 -2.3806 -0.3241
C -2.9678 -2.5444 -1.7129
O -3.4291 -1.3152 -2.2407
H 3.7863 3.3456 1.5377
H 4.2483 2.0181 0.4803
H 4.4389 1.8404 2.2384
H 1.1733 3.3226 1.0112
H 1.8156 2.4242 -0.3797
H -1.8146 0.1638 0.6457
H -0.2575 -1.9637 -0.9050
H -2.1146 -3.3713 0.0677
H -3.0909 -1.9201 0.3362
H -3.8390 -3.1931 -1.6605
H -2.2405 -3.0093 -2.3862
H -2.6962 -0.6944 -2.2290

### CN(C)N1CC[C@H](F)CC1=O, C7H13FN2O

Rotational constants (GHz): 1.934, 0.819, 0.738

24
CN(C)N1CC[C@H](F)CC1=O C7H13FN2O
C -0.2379 -0.7489 -2.4162
N 0.4839 -1.1153 -1.2016
C 1.9239 -1.2147 -1.4058
N 0.1644 -0.2732 -0.1155
C -0.6886 -0.9348 0.8647
C -0.7948 -0.1494 2.1570
C -1.1373 1.2894 1.8599
F -2.3513 1.3168 1.1678
C -0.0745 1.9138 0.9920
C 0.3898 1.0699 -0.1826
O 0.9858 1.5931 -1.1100
H -1.3028 -0.7094 -2.1942
H -0.0702 -1.5363 -3.1490
H 0.0842 0.2085 -2.8290
H 2.3922 -1.4896 -0.4629
H 2.1018 -2.0133 -2.1242
H 2.3656 -0.2870 -1.7743
H -1.6819 -1.0849 0.4361
H -0.2562 -1.9159 1.0471
H 0.1549 -0.1720 2.6946
H -1.5552 -0.6004 2.7927
H -1.2877 1.8685 2.7703
H -0.4159 2.8624 0.5835
H 0.8081 2.1225 1.5998

### COC(O)(Cc1ccc(C)cc1)OC, C11H16O3

Rotational constants (GHz): 1.525, 0.368, 0.332

30
COC(O)(Cc1ccc(C)cc1)OC C11H16O3
C 2.9882 1.6246 0.7312
O 1.6371 1.5964 0.2852
C 1.4256 0.8722 -0.8776
O 1.8319 -0.4627 -0.7476
C -0.0705 0.9883 -1.1870
C -0.9237 0.1995 -0.2336
C -1.3875 -1.0693 -0.5775
C -2.1371 -1.8266 0.3195
C -2.4434 -1.3367 1.5856
C -3.2275 -2.1590 2.5689
C -1.9841 -0.0625 1.9257
C -1.2353 0.6936 1.0352
O 2.2066 1.4513 -1.8763
C 2.3991 0.6791 -3.0501
H 3.3802 0.6156 0.8480
H 3.6131 2.1804 0.0356
H 2.9714 2.1253 1.6939
H 1.1723 -0.9082 -0.2054
H -0.2314 0.6341 -2.2040
H -0.3139 2.0484 -1.1510
H -1.1682 -1.4666 -1.5608
H -2.4934 -2.8053 0.0251
H -2.5606 -2.6835 3.2543
H -3.8859 -1.5313 3.1671
H -3.8349 -2.9053 2.0608
H -2.2186 0.3419 2.9024
H -0.8776 1.6728 1.3215
H 1.4508 0.3636 -3.4885
H 3.0056 -0.2005 -2.8488
H 2.9115 1.3305 -3.7515

### C=C[C@H]1[C@H]2C[C@H](C(C)C)SCO[C@H]2CCC[C@H]1C(=O)OC, C17H28O3S

Rotational constants (GHz): 0.414, 0.196, 0.156

49
C=C[C@H]1[C@H]2C[C@H](C(C)C)SCO[C@H]2CCC[C@H]1C(=O)OC C17H28O3S
C -0.5902 1.7146 2.7479
C -1.1454 1.2130 1.6448
C -0.3898 1.0421 0.3559
C -0.3297 -0.4029 -0.1916
C 0.1781 -1.3199 0.9285
C 0.9258 -2.6027 0.4932
C 2.4465 -2.4699 0.6785
C 3.1744 -3.7900 0.4558
C 3.0597 -1.3641 -0.1751
S 0.5671 -3.1074 -1.2198
C -1.2136 -3.3526 -1.0346
O -1.8798 -2.3053 -0.3858
C -1.5947 -0.9985 -0.8930
C -2.9115 -0.2417 -0.7993
C -2.9547 1.0573 -1.5972
C -2.2887 2.2587 -0.9460
C -0.7943 2.0973 -0.7058
C -0.2069 3.4367 -0.3059
O -0.8341 4.4210 -0.0106
O 1.1403 3.4050 -0.3183
C 1.7632 4.6335 0.0690
H 0.4508 2.0139 2.7639
H -1.1578 1.8422 3.6584
H -2.1891 0.9281 1.6760
H 0.6538 1.2634 0.5932
H 0.4450 -0.3708 -0.9615
H -0.6591 -1.5941 1.5678
H 0.8638 -0.7406 1.5528
H 0.5937 -3.4310 1.1236
H 2.5746 -2.1912 1.7299
H 3.1339 -4.0903 -0.5909
H 2.7311 -4.5895 1.0498
H 4.2227 -3.6959 0.7392
H 2.9590 -1.5901 -1.2375
H 4.1223 -1.2666 0.0467
H 2.5906 -0.3977 0.0098
H -1.5858 -3.5024 -2.0537
H -1.4108 -4.2426 -0.4405
H -1.3598 -1.0966 -1.9593
H -3.1896 -0.0727 0.2415
H -3.6607 -0.9231 -1.2046
H -2.5104 0.8819 -2.5827
H -4.0000 1.3128 -1.7778
H -2.7793 2.4947 -0.0003
H -2.4369 3.1334 -1.5800
H -0.2985 1.8132 -1.6409
H 2.8300 4.4481 0.0196
H 1.4799 5.4323 -0.6114
H 1.4652 4.9068 1.0782

### C=C[C@H]1[C@H]2C[C@@H](C(C)C)SCO[C@H]2CCC[C@H]1C(=O)OC, C17H28O3S

Rotational constants (GHz): 0.472, 0.175, 0.150

49
C=C[C@H]1[C@H]2C[C@@H](C(C)C)SCO[C@H]2CCC[C@H]1C(=O)OC C17H28O3S
C 0.3806 -1.5992 -2.4689
C -0.4481 -1.3835 -1.4472
C 0.0130 -1.2689 -0.0229
C -0.1970 0.1252 0.6052
C 0.7900 1.1129 -0.0444
C 0.5788 2.5864 0.2779
C 1.8254 3.4310 -0.0313
C 2.2651 3.3435 -1.4874
C 1.6286 4.8834 0.3871
S -0.9037 3.2989 -0.5494
C -1.6398 1.8637 -1.3490
O -2.2873 0.9418 -0.5048
C -1.6360 0.6402 0.7239
C -2.5887 -0.2902 1.4706
C -3.0092 -1.5338 0.6906
C -2.0403 -2.7218 0.7155
C -0.5564 -2.3968 0.8749
C 0.2560 -3.6549 0.6428
O -0.1130 -4.6455 0.0676
O 1.4952 -3.5291 1.1597
C 2.3440 -4.6599 0.9394
H 0.0154 -1.6859 -3.4823
H 1.4477 -1.7024 -2.3137
H -1.5091 -1.2813 -1.6381
H 1.0986 -1.4076 -0.0299
H 0.1181 0.0270 1.6516
H 0.8177 0.9616 -1.1229
H 1.7909 0.8492 0.3122
H 0.3809 2.6836 1.3498
H 2.6206 3.0072 0.5928
H 3.1355 3.9781 -1.6533
H 2.5357 2.3275 -1.7724
H 1.4670 3.6842 -2.1473
H 1.3141 4.9571 1.4289
H 2.5567 5.4422 0.2719
H 0.8709 5.3661 -0.2313
H -0.8945 1.3618 -1.9654
H -2.4063 2.2783 -2.0011
H -1.5764 1.5695 1.3014
H -2.1440 -0.5571 2.4330
H -3.4805 0.2982 1.6893
H -3.9656 -1.8807 1.0835
H -3.2064 -1.2264 -0.3348
H -2.1672 -3.3135 -0.1904
H -2.3044 -3.3875 1.5397
H -0.3509 -2.0996 1.9064
H 3.2963 -4.4019 1.3881
H 1.9244 -5.5450 1.4104
H 2.4574 -4.8465 -0.1256